**Conformers of CCO[C@H]1N[C@@]2(Cl)[C@H]1O[C@H](C(=O)n1nnc(C#N)n1)N2C(=O)OC (calculated, isolated molecules, atoms numbered as in the SMILES, hydrogens last, ±0.4 kJ/mol)**

{"conformer": "1", "shape": "C1-C2-O3-C4 71°; C2-O3-C4-N5 176°; O9-C10-C11-O12 -102°; C10-C11-N13-N14 8°; C10-N20-C21-O22 15°", "delta_e_kj_per_mol": 0.00}
{"conformer": "2", "shape": "C1-C2-O3-C4 72°; C2-O3-C4-N5 176°; O9-C10-C11-O12 -110°; C10-C11-N13-N14 12°; C10-N20-C21-O22 -161°", "delta_e_kj_per_mol": 3.53}
{"conformer": "3", "shape": "C1-C2-O3-C4 -65°; C2-O3-C4-N5 -153°; O9-C10-C11-O12 -102°; C10-C11-N13-N14 -171°; C10-N20-C21-O22 15°", "delta_e_kj_per_mol": 5.67}
{"conformer": "4", "shape": "C1-C2-O3-C4 176°; C2-O3-C4-N5 79°; O9-C10-C11-O12 -111°; C10-C11-N13-N14 -169°; C10-N20-C21-O22 -161°", "delta_e_kj_per_mol": 5.93}